Calculated tautomers (isolated molecules, 298.15 K, ±0.3 to 0.8 kcal/mol)

tautomer A: tautomer B | ΔH (A to B) (kcal/mol) | ΔG (A to B) (kcal/mol) | B at equilibrium (%)
- [O-][N+](O)=C1CN(F)CCO1: O=[N+]([O-])C1CN(F)CCO1 | -15.5 | -15.0 | >99
- C=C(O)c1cc(NC(C)=O)ccc1C: CC(=O)Nc1ccc(C)c(C(C)=O)c1 | -12.4 | -12.3 | >99
- C=C(O)c1cc(N=C(C)O)ccc1C: CC(=O)Nc1ccc(C)c(C(C)=O)c1 | -22.3 | -22.7 | >99
- C=C(O)Nc1ccc(C)c(C(=C)O)c1: CC(=O)Nc1ccc(C)c(C(C)=O)c1 | -36.6 | -37.2 | >99
- C=C(O)Nc1ccc(C)c(C(C)=O)c1: CC(=O)Nc1ccc(C)c(C(C)=O)c1 | -24.6 | -25.2 | >99
- N=C(O)c1ccc2cc(C3CC3)oc2c1: NC(=O)c1ccc2cc(C3CC3)oc2c1 | -12.8 | -13.0 | >99
- CC1=Nc2cc(=C(O)O)ccc2=N1: Cc1nc2ccc(C(=O)O)cc2[nH]1 | -41.6 | -41.6 | >99
- C=C1Nc2ccc(C(=O)O)cc2N1: Cc1nc2ccc(C(=O)O)cc2[nH]1 | -20.0 | -19.7 | >99
- CC1=NC2=CC(C(=O)O)C=CC2=N1: Cc1nc2ccc(C(=O)O)cc2[nH]1 | -36.7 | -36.6 | >99
- Cc1nc2cc(C(=O)O)ccc2[nH]1: Cc1nc2ccc(C(=O)O)cc2[nH]1 | -0.1 | -0.2 | 57
- CC1=C(F)C(=O)C(N)C(C(=O)c2cc(F)oc2Br)=C1: Cc1cc(C(=O)c2cc(F)oc2Br)c(N)c(O)c1F | -27.3 | -26.9 | >99
- C=C1CC(=C(O)c2cc(F)oc2Br)C(=N)C(=O)C1F: Cc1cc(C(=O)c2cc(F)oc2Br)c(N)c(O)c1F | -32.5 | -33.3 | >99
- C=C1C=C(C(=O)c2cc(F)oc2Br)C(N)C(O)=C1F: Cc1cc(C(=O)c2cc(F)oc2Br)c(N)c(O)c1F | -32.6 | -33.2 | >99
- CC1=CC(C(=O)c2cc(F)oc2Br)C(=N)C(=O)C1F: Cc1cc(C(=O)c2cc(F)oc2Br)c(N)c(O)c1F | -31.9 | -31.8 | >99
- N=C1CC=C(Cl)O1: Nc1ccc(Cl)o1 | -2.4 | -2.8 | >99